# Conformers of C=C(NN)[C@@H]1C[C@@H]1C(C)(C)CB(O)O (computed, isolated molecules, atoms numbered as in the SMILES, hydrogens last, ±0.1 kcal/mol)

conformer: shape, relative energy (kcal/mol)
- 1: C1-C2-N3-N4 16°; C2-N3-N4-H18 38°; C1-C2-C5-C6 -17°; C6-C7-C8-C9 -17°; C7-C8-C11-B12 -48°; hydrogen bond N3-H···O14 2.09 Å, 0.00
- 2: C1-C2-N3-N4 -20°; C2-N3-N4-H18 83°; C1-C2-C5-C6 -32°; C6-C7-C8-C9 -163°; C7-C8-C11-B12 55°, 2.11
- 3: C1-C2-N3-N4 16°; C2-N3-N4-H18 37°; C1-C2-C5-C6 -36°; C6-C7-C8-C9 -165°; C7-C8-C11-B12 68°, 2.59
- 4: C1-C2-N3-N4 -20°; C2-N3-N4-H18 -33°; C1-C2-C5-C6 -32°; C6-C7-C8-C9 -41°; C7-C8-C11-B12 -60°, 3.46